Geometry, computed (isolated molecules, Å, at the energy minimum)

30
C11H14N2O2S
O 3.5772 1.5563 1.6219
H 2.4302 -1.6438 -0.3358
H -1.9437 -2.3915 2.8232
C 1.5736 -1.0823 0.0145
C -0.7955 -1.2130 0.6359
C -2.1456 0.9099 0.5650
O 4.2769 -0.2029 0.0066
C -1.3607 -0.0182 -0.1105
N 0.3861 -1.7488 -0.0141
H 0.9912 0.8390 0.8054
C -1.8405 -2.2890 0.7230
S 3.3666 0.8371 0.3992
H 3.1503 1.5265 -1.8460
C -2.6932 1.9722 -0.1422
C -2.3098 -2.7619 1.8748
H -1.6140 1.4345 -3.1487
H -3.0741 -3.5242 1.8981
H -2.3331 0.8098 1.6263
H -3.3055 2.7057 0.3658
H 0.4433 -2.7506 -0.0619
C -1.7562 1.2671 -2.0888
H -0.5397 -0.8872 1.6515
C 1.7608 0.1868 0.4207
C 3.3326 2.0327 -0.9030
H 2.5562 2.7627 -0.6901
C -1.1634 0.1706 -1.4720
H 4.3100 2.5102 -0.9029
H -0.5492 -0.5132 -2.0401
H -2.2191 -2.6585 -0.2239
N -2.5116 2.1642 -1.4519

Structure: C=C[C@@H](N/C=C/S(C)(=O)=O)c1ccncc1